# Heats of reaction (calculated, gas phase, 298.15 K, ±0.04 eV)

reaction,type,reaction enthalpy (eV)
CC(C)(C)C1CCC(C(=O)O)C(C(N)=O)C1 + ClCl = CC(C)(CCl)C1CCC(C(=O)O)C(C(N)=O)C1 + Cl,chlorination of a saturated carbon,-1.195
CC(C)(C)C1CCC(C(=O)O)C(C(N)=O)C1 + O = CC(C)(C)C1CCC(C(=O)O)C(C(=O)O)C1 + N,hydrolysis of the C(=O)-N bond,0.067
CC(C)(C)C1CCC(C(=O)O)C(C(N)=O)C1 + C = CC1CCC(C(C)(C)C)CC1C(N)=O + O=CO,exchange of groups with methane,0.443
CC(C)(C)C1CCC(C(=O)O)C(C(N)=O)C1 + CO = COC(=O)C1CCC(C(C)(C)C)CC1C(N)=O + O,esterification with methanol,-0.227
CC(C)(C)C1CCC(C(=O)O)C(C(N)=O)C1 + C = CC(C)C + CC1CCC(C(=O)O)C(C(N)=O)C1,exchange of groups with methane,0.087
CC(C)(C)C1CCC(C(=O)O)C(C(N)=O)C1 + CN = CNC(=O)C1CCC(C(C)(C)C)CC1C(N)=O + O,condensation of the acid with methylamine,-0.344
CC(C)(C)C1CCC(C(=O)O)C(C(N)=O)C1 + ClCl = CC(C)(C)C1CCC(C(=O)O)C(C(N)=O)C1Cl + Cl,chlorination of a saturated carbon,-1.191
CC(C)(C)C1CCC(C(=O)O)C(C(N)=O)C1 = CC(C)(C)C1CCCC(C(N)=O)C1 + O=C=O,loss of carbon dioxide,-0.158
CC(C)(C)C1CCC(C(F)(F)F)C(Cl)C1 + ClCl = CC(C)(C)C1CCC(C(F)(F)F)C(Cl)C1Cl + Cl,chlorination of a saturated carbon,-1.259
CC(C)(C)C1CCC(C(F)(F)F)C(Cl)C1 + O = CC(C)(C)C1CCC(C(F)(F)F)C(O)C1 + Cl,exchange of chlorine for hydroxyl,0.147
CC(C)(C)C1CCC(C(F)(F)F)C(Cl)C1 = CC(C)(C)C1C=CC(C(F)(F)F)CC1 + Cl,loss of hydrogen chloride,0.558
CC(C)(C)C1CCC(C(F)(F)F)C(Cl)C1 + ClCl = CC(C)(C)C1(Cl)CCC(C(F)(F)F)C(Cl)C1 + Cl,chlorination of a saturated carbon,-1.336
CC(C)(C)C1CCC(C(F)(F)F)C(Cl)C1 + C = CC + CC(C)C1CCC(C(F)(F)F)C(Cl)C1,exchange of groups with methane,0.168
CC(C)(C)C1CCC(C(F)(F)F)C(Cl)C1 = CC(C)(C)C1CC=C(C(F)(F)F)CC1 + Cl,loss of hydrogen chloride,0.574
CC(C)(C)C1CCC(C(N)=O)C(C(C)(C)C)C1 + ClCl = CC(C)(C)C1CCC(C(N)=O)C(C(C)(C)CCl)C1 + Cl,chlorination of a saturated carbon,-1.243
CC(C)(C)C1CCC(C(N)=O)C(C(C)(C)C)C1 + ClCl = CC(C)(C)C1CC(C(C)(C)CCl)CCC1C(N)=O + Cl,chlorination of a saturated carbon,-1.270
CC(C)(C)C1CCC(C(N)=O)C(C(C)(C)C)C1 + O = CC(C)(C)C1CCC(C(=O)O)C(C(C)(C)C)C1 + N,hydrolysis of the C(=O)-N bond,0.027
CC(C)(C)C1CCC(C(N)=O)C(C(C)(C)C)C1 + C = CC(C)C + CC1CCC(C(N)=O)C(C(C)(C)C)C1,exchange of groups with methane,0.095
CC(C)(C)C1CCC(C2CC2)C(C(=O)O)C1 + C = CC1CC(C(C)(C)C)CCC1C1CC1 + O=CO,exchange of groups with methane,0.443
CC(C)(C)C1CCC(C2CC2)C(C(=O)O)C1 + [H][H] = CCCC1CCC(C(C)(C)C)CC1C(=O)O,opening of the three-membered ring with hydrogen,-1.511
CC(C)(C)C1CCC(C2CC2)C(C(=O)O)C1 + C = CC + CC(C)C1CCC(C2CC2)C(C(=O)O)C1,exchange of groups with methane,0.173
CC(C)(C)C1CCC(C2CC2)C(C(=O)O)C1 + ClCl = CC(C)(C)C1CCC(C2CC2Cl)C(C(=O)O)C1 + Cl,chlorination of a saturated carbon,-1.161
CC(C)(C)C1CCC(C2CC2)C(C(=O)O)C1 = CC(C)(C)C1CCC(C2CC2)CC1 + O=C=O,loss of carbon dioxide,-0.202
CC(C)(C)C1CCC(C2CC2)C(C(=O)O)C1 + [H][H] = CC(C)C1CCC(C(C)(C)C)CC1C(=O)O,opening of the three-membered ring with hydrogen,-1.472
CC(C)(C)C1CCC(C2CC2)C(C(=O)O)C1 + CN = CNC(=O)C1CC(C(C)(C)C)CCC1C1CC1 + O,condensation of the acid with methylamine,-0.312
CC(C)(C)C1CCC(C2CC2)C(C(=O)O)C1 + CO = COC(=O)C1CC(C(C)(C)C)CCC1C1CC1 + O,esterification with methanol,-0.229
CC(C)(C)C1CCC(S(C)(=O)=O)C([N+](=O)[O-])C1 + ClCl = CC(C)(C)C1CC(Cl)C(S(C)(=O)=O)C([N+](=O)[O-])C1 + Cl,chlorination of a saturated carbon,-1.196
CC(C)(C)C1CCC(S(C)(=O)=O)C([N+](=O)[O-])C1 + 3 [H][H] = CC(C)(C)C1CCC(S(C)(=O)=O)C(N)C1 + 2 O,reduction of the nitro group with hydrogen,-4.516
CC(C)(C)C1CCC(S(C)(=O)=O)C([N+](=O)[O-])C1 + ClCl = CC(C)(C)C1CCC(S(=O)(=O)CCl)C([N+](=O)[O-])C1 + Cl,chlorination of a saturated carbon,-0.844
CC(C)(C)C1CCC(S(C)(=O)=O)C([N+](=O)[O-])C1 + C = CC + CC(C)C1CCC(S(C)(=O)=O)C([N+](=O)[O-])C1,exchange of groups with methane,0.174
CC(C)C1CC(C(F)(F)F)CCC1C(F)(F)F + C = CC + CCC1CC(C(F)(F)F)CCC1C(F)(F)F,exchange of groups with methane,0.148
CC(C)C1CC(C(F)(F)F)CCC1C(F)(F)F + ClCl = CC(C)(Cl)C1CC(C(F)(F)F)CCC1C(F)(F)F + Cl,chlorination of a saturated carbon,-1.295
CC(C)C1CC(C(F)(F)F)CCC1C(F)(F)F + ClCl = CC(C)C1CC(C(F)(F)F)C(Cl)CC1C(F)(F)F + Cl,chlorination of a saturated carbon,-1.212